Distorted molecules, computed positions (Å) and forces (eV/Å, ±0.009). Atoms in the order of the SMILES, hydrogens last

O=C[C@@H](/C=C\C1CCC1)c1ccc([N+](=O)[O-])cc1

Energy above the relaxed shape: 0.39 eV

O1: at (3.97, -0.66, 1.72); force (-0.01, 0.02, 0.01)
C2: at (3.16, 0.22, 1.57); force (0.00, -0.02, -0.02)
C3: at (2.11, 0.26, 0.47); force (0.00, -0.03, 0.02)
C4: at (2.25, -0.88, -0.49); force (-0.01, 0.00, -0.02)
C5: at (1.47, -1.06, -1.56); force (0.05, -0.03, 0.02)
C6: at (0.34, -0.17, -1.98); force (-0.03, 0.01, -0.01)
C7: at (-0.01, -0.05, -3.48); force (0.01, -0.01, -0.01)
C8: at (-1.50, 0.00, -3.08); force (-0.01, 0.00, 0.02)
C9: at (-1.11, -0.67, -1.74); force (-0.01, 0.03, 0.02)
C10: at (0.75, 0.33, 1.16); force (0.43, -0.14, -0.20)
C11: at (0.05, 1.53, 1.23); force (2.20, -0.88, -0.90)
C12: at (-1.14, 1.49, 1.85); force (-3.66, 5.85, 0.39)
C13: at (-1.70, 0.42, 2.41); force (-0.15, -2.44, 0.69)
N14: at (-3.02, 0.47, 3.07); force (0.03, 0.29, -0.08)
O15: at (-3.44, -0.56, 3.56); force (0.06, 0.02, -0.04)
O16: at (-3.61, 1.54, 3.07); force (0.03, -0.04, 0.00)
C17: at (-1.02, -0.78, 2.37); force (-0.10, -0.39, 0.15)
C18: at (0.21, -0.82, 1.73); force (-0.03, 0.02, 0.02)
H19: at (3.12, 1.08, 2.27); force (0.01, 0.00, 0.00)
H20: at (2.26, 1.22, -0.04); force (0.00, 0.00, 0.00)
H21: at (3.03, -1.60, -0.27); force (0.00, 0.00, 0.00)
H22: at (1.64, -1.93, -2.18); force (-0.01, 0.02, 0.01)
H23: at (0.45, 0.82, -1.55); force (0.01, 0.00, 0.00)
H24: at (0.22, -0.98, -3.99); force (0.00, 0.01, 0.00)
H25: at (0.41, 0.78, -4.03); force (0.00, 0.00, 0.00)
H26: at (-2.22, -0.51, -3.71); force (0.00, 0.00, 0.00)
H27: at (-1.83, 1.02, -2.92); force (0.00, -0.01, 0.00)
H28: at (-1.61, -0.35, -0.83); force (0.01, 0.00, -0.02)
H29: at (-1.16, -1.76, -1.82); force (0.00, -0.02, 0.00)
H30: at (0.46, 2.42, 0.78); force (-0.18, 0.01, 0.09)
H31: at (-1.76, 2.50, 1.91); force (1.31, -2.20, -0.11)
H32: at (-1.46, -1.66, 2.82); force (0.04, -0.05, -0.01)
H33: at (0.75, -1.75, 1.68); force (0.01, -0.02, -0.01)

COCOCc1cccs1

Energy above the relaxed shape: 6.58 eV

C1: at (-0.15, 3.35, -0.39); force (-5.35, -4.49, 6.98)
O2: at (0.54, 2.22, 0.33); force (-0.39, -3.07, -5.27)
C3: at (0.65, 1.21, -0.87); force (-3.86, 1.56, 3.77)
O4: at (-0.57, 0.57, -1.15); force (9.40, 12.45, -13.64)
C5: at (-1.18, -0.14, -0.48); force (-5.76, -8.00, 15.39)
C6: at (-0.36, -1.25, 0.11); force (-5.03, -0.15, -9.40)
C7: at (0.17, -1.48, 1.20); force (1.66, 1.44, 8.22)
C8: at (0.66, -2.70, 1.43); force (3.98, -6.40, -2.06)
C9: at (0.80, -3.48, 0.17); force (-2.98, 1.42, 1.51)
S10: at (-0.32, -2.58, -0.96); force (2.36, -1.60, 0.35)
H11: at (-1.19, 3.06, -0.73); force (1.42, 0.33, 0.33)
H12: at (0.45, 3.56, -1.08); force (4.66, 2.95, -5.61)
H13: at (-0.15, 3.75, 0.57); force (-0.75, 3.25, 0.31)
H14: at (0.91, 1.62, -1.77); force (0.67, 1.84, -1.96)
H15: at (1.30, 0.53, -0.59); force (3.25, -3.22, 1.65)
H16: at (-1.43, 0.40, 0.48); force (-0.77, -0.14, 0.17)
H17: at (-2.10, -0.43, -0.81); force (-2.30, -1.17, -1.53)
H18: at (-0.01, -0.76, 1.97); force (0.34, 0.62, 0.86)
H19: at (1.14, -3.15, 2.34); force (-0.63, 0.97, -0.81)
H20: at (0.97, -4.56, -0.09); force (0.09, 1.41, 0.74)